# Computed conformers (isolated molecules, atoms numbered as in the SMILES, hydrogens last, ±0.1 kcal/mol)

## COC1SCCCS1

| conformer | shape | energy above the lowest (kcal/mol) |
| --- | --- | --- |
| 1 | C1-O2-C3-S4 -69°; O2 on C3 axial | 0.00 |
| 2 | C1-O2-C3-S4 57° | 2.57 |
| 3 | C1-O2-C3-S4 69°; O2 on C3 axial | 2.64 |
| 4 | C1-O2-C3-S4 -68° | 3.29 |
| 5 | C1-O2-C3-S4 169° | 3.90 |

## CO[C@@H]1SCSCC[C@H]1Cc1cnco1

| conformer | shape | energy above the lowest (kcal/mol) |
| --- | --- | --- |
| 1 | C1-O2-C3-S4 -72°; C8-C9-C10-C11 65°; C9-C10-C11-C12 -100° | 0.00 |
| 2 | C1-O2-C3-S4 -70°; C8-C9-C10-C11 -54°; C9-C10-C11-C12 117° | 0.38 |
| 3 | C1-O2-C3-S4 -75°; C8-C9-C10-C11 72°; C9-C10-C11-C12 106° | 0.89 |
| 4 | C1-O2-C3-S4 -75°; C8-C9-C10-C11 71°; C9-C10-C11-C12 96° | 1.07 |
| 5 | C1-O2-C3-S4 -76°; C8-C9-C10-C11 -63°; C9-C10-C11-C12 120° | 1.59 |

## CO[C@@H]1SCc2ccc(SC)cc2[C@@H]1O

| conformer | shape | energy above the lowest (kcal/mol) |
| --- | --- | --- |
| 1 | C1-O2-C3-S4 -72°; C8-C9-S10-C11 -178°; C13-C14-O15-H29 -73° | 0.00 |
| 2 | C1-O2-C3-S4 -68°; C8-C9-S10-C11 -179°; C13-C14-O15-H29 -75°; hydrogen bond O15-H···O2 2.22 Å | 1.00 |
| 3 | C1-O2-C3-S4 -69°; C8-C9-S10-C11 0°; C13-C14-O15-H29 -73°; hydrogen bond O15-H···O2 2.25 Å | 1.21 |
| 4 | C1-O2-C3-S4 -68°; C8-C9-S10-C11 64°; C13-C14-O15-H29 -73°; hydrogen bond O15-H···O2 2.25 Å | 2.23 |

## CO[C@@H]1SCc2ccc(SC)cc2[C@H]1O

| conformer | shape | energy above the lowest (kcal/mol) |
| --- | --- | --- |
| 1 | C1-O2-C3-S4 -70°; C8-C9-S10-C11 -1°; C13-C14-O15-H29 62° | 0.00 |
| 2 | C1-O2-C3-S4 -68°; C8-C9-S10-C11 -180°; C13-C14-O15-H29 176° | 0.29 |
| 3 | C1-O2-C3-S4 -71°; C8-C9-S10-C11 -72°; C13-C14-O15-H29 62° | 0.82 |
| 4 | C1-O2-C3-S4 -68°; C8-C9-S10-C11 64°; C13-C14-O15-H29 175° | 1.72 |
| 5 | C1-O2-C3-S4 -68°; C8-C9-S10-C11 -65°; C13-C14-O15-H29 175° | 1.74 |

## CO[C@@H]1Sc2cc(C(=O)CO)nnc21

| conformer | shape | energy above the lowest (kcal/mol) |
| --- | --- | --- |
| 1 | C1-O2-C3-S4 65°; C6-C7-C8-O9 1°; C7-C8-C10-O11 -180°; C8-C10-O11-H22 0°; hydrogen bond O11-H···O9 2.03 Å | 0.00 |
| 2 | C1-O2-C3-S4 -77°; C6-C7-C8-O9 -1°; C7-C8-C10-O11 180°; C8-C10-O11-H22 0°; hydrogen bond O11-H···O9 2.03 Å | 1.28 |
| 3 | C1-O2-C3-S4 65°; C6-C7-C8-O9 8°; C7-C8-C10-O11 48°; C8-C10-O11-H22 -64°; hydrogen bond O11-H···N12 2.06 Å | 1.43 |
| 4 | C1-O2-C3-S4 -77°; C6-C7-C8-O9 5°; C7-C8-C10-O11 49°; C8-C10-O11-H22 -64°; hydrogen bond O11-H···N12 2.06 Å | 2.74 |

## CO[C@@H]1Sc2sc(CN[C@@H]3C[C@@H](N)NCO3)nc2[C@@H]1CN

| conformer | shape | energy above the lowest (kcal/mol) |
| --- | --- | --- |
| 1 | C1-O2-C3-S4 -65°; S6-C7-C8-N9 -27°; C7-C8-N9-C10 -96°; C8-N9-C10-C11 61°; C11-C12-N13-H33 -180°; N9 on C10 equatorial; N13 on C12 axial; hydrogen bond N21-H···O2 2.23 Å | 0.00 |
| 2 | C1-O2-C3-S4 -66°; S6-C7-C8-N9 -29°; C7-C8-N9-C10 -95°; C8-N9-C10-C11 61°; C11-C12-N13-H33 54°; N9 on C10 equatorial; N13 on C12 axial; hydrogen bond N21-H···O2 2.24 Å | 1.37 |
| 3 | C1-O2-C3-S4 -153°; S6-C7-C8-N9 123°; C7-C8-N9-C10 172°; C8-N9-C10-C11 -170°; C11-C12-N13-H33 58°; N9 on C10 axial; N13 on C12 equatorial | 2.64 |
| 4 | C1-O2-C3-S4 -70°; S6-C7-C8-N9 80°; C7-C8-N9-C10 -178°; C8-N9-C10-C11 71°; C11-C12-N13-H33 -172°; N9 on C10 equatorial; N13 on C12 axial | 3.79 |
| 5 | C1-O2-C3-S4 -160°; S6-C7-C8-N9 106°; C7-C8-N9-C10 -97°; C8-N9-C10-C11 -174°; C11-C12-N13-H33 58°; N9 on C10 axial; N13 on C12 equatorial | 4.93 |